Electron affinities of radicals, computed (isolated molecules, 298.15 K, from a machine-learned potential, ±2 kJ/mol):

{"radical": "COC[N]CC(C)C", "anion": "COC[N-]CC(C)C", "electron_affinity_kj_per_mol": 125}
{"radical": "COC[N]CC=O", "anion": "COC[N-]CC=O", "electron_affinity_kj_per_mol": 162}
{"radical": "COCN[CH]C=O", "anion": "COCN[CH-]C=O", "electron_affinity_kj_per_mol": 129}
{"radical": "COC[N]CN", "anion": "COC[N-]CN", "electron_affinity_kj_per_mol": 143}
{"radical": "COCNC[NH]", "anion": "COCNC[NH-]", "electron_affinity_kj_per_mol": 103}
{"radical": "COC[N]CN(C)C", "anion": "COC[N-]CN(C)C", "electron_affinity_kj_per_mol": 135}
{"radical": "COC[N]CNC(C)=O", "anion": "COC[N-]CNC(C)=O", "electron_affinity_kj_per_mol": 183}
{"radical": "COCNC[N]C(C)=O", "anion": "COCNC[N-]C(C)=O", "electron_affinity_kj_per_mol": 282}
{"radical": "[CH2]C(=O)NCNCOC", "anion": "[CH2-]C(=O)NCNCOC", "electron_affinity_kj_per_mol": 173}
{"radical": "COCNC[S]", "anion": "COCNC[S-]", "electron_affinity_kj_per_mol": 213}
{"radical": "[CH2]S(=O)(=O)CNCBr", "anion": "[CH2-]S(=O)(=O)CNCBr", "electron_affinity_kj_per_mol": 264}
{"radical": "[CH2]S(=O)(=O)CNCC#N", "anion": "[CH2-]S(=O)(=O)CNCC#N", "electron_affinity_kj_per_mol": 268}
{"radical": "CS(=O)(=O)[CH]NCC#N", "anion": "CS(=O)(=O)[CH-]NCC#N", "electron_affinity_kj_per_mol": 201}
{"radical": "CS(=O)(=O)C[N]CC#N", "anion": "CS(=O)(=O)C[N-]CC#N", "electron_affinity_kj_per_mol": 249}
{"radical": "CS(=O)(=O)CN[CH]C#N", "anion": "CS(=O)(=O)CN[CH-]C#N", "electron_affinity_kj_per_mol": 148}
{"radical": "[CH2]S(=O)(=O)CNCC=O", "anion": "[CH2-]S(=O)(=O)CNCC=O", "electron_affinity_kj_per_mol": 232}
{"radical": "CS(=O)(=O)[CH]NCC=O", "anion": "CS(=O)(=O)[CH-]NCC=O", "electron_affinity_kj_per_mol": 166}
{"radical": "CS(=O)(=O)C[N]CC=O", "anion": "CS(=O)(=O)C[N-]CC=O", "electron_affinity_kj_per_mol": 227}
{"radical": "CS(=O)(=O)CN[CH]C=O", "anion": "CS(=O)(=O)CN[CH-]C=O", "electron_affinity_kj_per_mol": 177}
{"radical": "[CH2]S(=O)(=O)CNCCO", "anion": "[CH2-]S(=O)(=O)CNCCO", "electron_affinity_kj_per_mol": 247}
{"radical": "CS(=O)(=O)[CH]NCCO", "anion": "CS(=O)(=O)[CH-]NCCO", "electron_affinity_kj_per_mol": 182}
{"radical": "CS(=O)(=O)C[N]CCO", "anion": "CS(=O)(=O)C[N-]CCO", "electron_affinity_kj_per_mol": 213}
{"radical": "CS(=O)(=O)CNCC[O]", "anion": "CS(=O)(=O)CNCC[O-]", "electron_affinity_kj_per_mol": 259}